**Heats of reaction, computed (isolated molecules, 298.15 K, ±3 kJ/mol)**

reaction	type	reaction enthalpy (kJ/mol)	Gibbs energy of reaction (kJ/mol)	log10 K
C#CCNC(=O)CC#N + O = C#CCNC(=O)CC(N)=O	addition of water to the C≡N bond	-86.3	-37.9	6.6
C#CCNC(=O)CC#N + ClCl = C#CCNC(=O)C(Cl)C#N + Cl	chlorination of a saturated carbon	-83.5	-80.9	14.2
C#CCNC(=O)CC=O + CO = C#CCNC(=O)CC(O)OC	addition of methanol to the carbonyl group	-63.9	-7.2	1.3
C#CCNC(=O)CC=O + NO = C#CCNC(=O)CC=NO + O	oxime formation	-56.7	-48.4	8.5
C#CCNC(=O)CCC + O = C#CCN + CCCC(=O)O	hydrolysis of the C(=O)-N bond	18.7	14.7	-2.6
C#CCNC(=O)CCC + ClCl = C#CC(Cl)NC(=O)CCC + Cl	chlorination of a saturated carbon	-116.7	-112.6	19.7
C#CCNC(=O)CCO + ClCl = C#CCNC(=O)CC(O)Cl + Cl	chlorination of a saturated carbon	-146.0	-141.2	24.7
C#CCNC(=O)CCO + [H][H] = C=CCNC(=O)CCO	hydrogenation of the C#C bond to C=C	-176.6	-138.7	24.3
C#CCNC(=O)CCl + C = C#CC + CNC(=O)CCl	exchange of groups with methane	2.4	-4.0	0.7
C#CCNC(=O)CCl + ClCl = C#CCNC(=O)C(Cl)Cl + Cl	chlorination of a saturated carbon	-96.8	-93.5	16.4
C#CCNC(=O)CF + [H][H] = C=CCNC(=O)CF	hydrogenation of the C#C bond to C=C	-177.8	-140.2	24.6
C#CCNC(=O)CF + ClCl = C#CC(Cl)NC(=O)CF + Cl	chlorination of a saturated carbon	-113.4	-110.2	19.3